Calculated tautomeric equilibria (isolated molecules, 298.15 K, from a machine-learned potential, ±3 kJ/mol)

| tautomer A | tautomer B | ΔH (A to B) (kJ/mol) | ΔG (A to B) (kJ/mol) |
| --- | --- | --- | --- |
| CC(=O)NCNC(=O)c1cccc(C(N)=O)c1 | CC(O)=NCN=C(O)c1cccc(C(N)=O)c1 | 107 | 109 |
| CC(=O)NCNC(=O)c1cccc(C(N)=O)c1 | CC(O)=NCNC(=O)c1cccc(C(=N)O)c1 | 96 | 103 |
| CC(=O)NCNC(=O)c1cccc(C(N)=O)c1 | C=C(O)NCN=C(O)c1cccc(C(=N)O)c1 | 211 | 217 |
| CC(=O)NCNC(=O)c1cccc(C(N)=O)c1 | CC(=O)NCN=C(O)c1cccc(C(=N)O)c1 | 119 | 117 |
| CC(=O)NCNC(=O)c1cccc(C)c1 | C=C(O)NCNC(=O)c1cccc(C)c1 | 110 | 115 |
| CC(=O)NCNC(=O)c1cccc(C)c1 | CC(O)=NCN=C(O)c1cccc(C)c1 | 107 | 112 |
| CC(=O)NCNC(=O)c1cccc(C)c1 | C=C(O)NCN=C(O)c1cccc(C)c1 | 162 | 167 |
| CC(=O)NCNC(=O)c1cccc(C)c1 | CC(=O)NCN=C(O)c1cccc(C)c1 | 45 | 49 |
| CC(=O)NCNC(=O)c1cccc(C=O)c1 | C=C(O)NCNC(=O)c1cccc(C=O)c1 | 113 | 117 |
| CC(=O)NCNC(=O)c1cccc(C=O)c1 | CC(=O)NCN=C(O)c1cccc(C=O)c1 | 41 | 44 |
| CC(=O)NCNC(=O)c1cccc(C=O)c1 | CC(O)=NCN=C(O)c1cccc(C=O)c1 | 105 | 110 |
| CC(=O)NCNC(=O)c1cccc(C=O)c1 | CC(O)=NCNC(=O)c1cccc(C=O)c1 | 66 | 64 |
| CC(=O)NCNC(=O)c1cccc(CN)c1 | CC(=O)NCN=C(O)c1cccc(CN)c1 | 45 | 49 |
| CC(=O)NCNC(=O)c1cccc(CN)c1 | C=C(O)NCN=C(O)c1cccc(CN)c1 | 162 | 168 |
| CC(=O)NCNC(=O)c1cccc(CN)c1 | CC(O)=NCN=C(O)c1cccc(CN)c1 | 109 | 114 |
| CC(=O)NCNC(=O)c1cccc(CN)c1 | C=C(O)NCNC(=O)c1cccc(CN)c1 | 108 | 111 |
| CC(=O)NCNC(=O)c1cccc(Cl)c1 | C=C(O)NCNC(=O)c1cccc(Cl)c1 | 117 | 118 |
| CC(=O)NCNC(=O)c1cccc(Cl)c1 | C=C(O)NCN=C(O)c1cccc(Cl)c1 | 158 | 163 |
| CC(=O)NCNC(=O)c1cccc(Cl)c1 | CC(=O)NCN=C(O)c1cccc(Cl)c1 | 71 | 67 |
| CC(=O)NCNC(=O)c1cccc(Cl)c1 | CC(O)=NCNC(=O)c1cccc(Cl)c1 | 49 | 54 |
| CC(=O)NCNC(=O)c1cccc(F)c1 | CC(O)=NCNC(=O)c1cccc(F)c1 | 67 | 65 |
| CC(=O)NCNC(=O)c1cccc(F)c1 | C=C(O)NCNC(=O)c1cccc(F)c1 | 110 | 113 |
| CC(=O)NCNC(=O)c1cccc(F)c1 | CC(O)=NCN=C(O)c1cccc(F)c1 | 106 | 111 |
| CC(=O)NCNC(=O)c1cccc(F)c1 | CC(=O)NCN=C(O)c1cccc(F)c1 | 71 | 68 |